# Computed geometry and vibrations (gas phase, Å, at the energy minimum)

## C=C[C@H]1CC[C@H](C(C)=O)[C@@H](O)N1, C9H15NO2

Frequencies (harmonic, cm-1): 52, 63, 106, 143, 166, 168, 197, 217, 273, 285, 354, 394, 407, 445, 458, 500, 549, 563, 603, 625, 675, 806, 867, 903, 919, 941, 948, 977, 996, 1015, 1022, 1036, 1058, 1091, 1115, 1137, 1158, 1170, 1178, 1208, 1263, 1292, 1308, 1314, 1330, 1337, 1352, 1378, 1382, 1399, 1410, 1431, 1453, 1474, 1478, 1485, 1491, 1503, 1692, 1768, 2998, 3008, 3020, 3038, 3042, 3046, 3076, 3095, 3114, 3148, 3160, 3164, 3248, 3464, 3815
Zero-point energy: 146.9 kcal/mol
Entropy at 298.15 K (vibrations below 60 cm^-1 counted as 60): 455.6 J/(mol K)
Rotational constants (GHz): 1.969, 0.551, 0.475

27
C=C[C@H]1CC[C@H](C(C)=O)[C@@H](O)N1 C9H15NO2
C -2.6331 0.7330 -1.5508
H -0.2470 0.2927 -2.8095
C 2.2589 -1.0292 0.8967
H 3.8657 -1.1489 2.3001
H 1.0010 -1.3408 -1.4401
H -1.5691 -1.0704 -1.2402
H -0.9582 -0.6043 2.6938
H 2.5283 -0.0538 2.7601
H -3.5221 1.2927 0.2745
C -1.4364 -0.0026 -1.0275
C -0.1567 0.4573 -1.7343
H -1.2085 1.1061 0.6597
H 1.9751 0.1018 -1.6472
H -0.3229 -1.6573 0.7033
H -0.0480 1.5357 -1.5809
O -0.0936 -0.3931 2.3302
N -1.3232 0.1234 0.4235
H 3.6694 0.4423 1.5186
C 1.1513 -0.1553 0.3308
H -4.3867 1.8526 -1.2633
H -2.7097 0.7730 -2.6320
H 1.3126 0.8861 0.6245
C -3.5603 1.3301 -0.8047
O 2.3831 -2.1766 0.5242
C -0.1790 -0.5966 0.9400
C 1.0612 -0.2797 -1.1903
C 3.1481 -0.4182 1.9408

## C=C[C@H]1CC[C@@H](C(C)=O)[C@@H](O)N1, C9H15NO2

Frequencies (harmonic, cm-1): 56, 71, 77, 164, 175, 188, 243, 259, 324, 339, 357, 401, 423, 444, 493, 523, 559, 610, 646, 684, 698, 777, 822, 870, 915, 940, 945, 967, 981, 1005, 1013, 1021, 1076, 1085, 1131, 1147, 1169, 1183, 1202, 1218, 1240, 1289, 1308, 1314, 1332, 1342, 1372, 1378, 1380, 1397, 1415, 1446, 1470, 1470, 1484, 1488, 1497, 1509, 1695, 1754, 2924, 2956, 3020, 3031, 3040, 3045, 3092, 3095, 3116, 3142, 3157, 3164, 3236, 3517, 3703
Zero-point energy: 147.3 kcal/mol
Entropy at 298.15 K (vibrations below 60 cm^-1 counted as 60): 447.5 J/(mol K)
Rotational constants (GHz): 1.480, 0.651, 0.555

27
C=C[C@H]1CC[C@@H](C(C)=O)[C@@H](O)N1 C9H15NO2
C -1.5675 1.7094 3.1612
H 0.2808 1.1667 -2.1569
C 1.5251 -1.1307 -1.2215
O 1.9492 -2.0728 -0.5820
H 2.5207 0.7386 -1.5346
C -0.0911 1.3055 -0.0249
H -1.3343 2.1145 4.1350
C -0.8925 0.5688 1.0451
H -0.2589 -1.2936 -2.2988
C -0.2984 0.6562 -1.3882
C -0.7970 -1.4940 -0.2413
N -0.4906 -0.8363 1.0216
H 0.9645 1.2713 0.2592
C 2.4741 -0.2499 -1.9924
H -0.9637 -1.3470 1.7578
H -1.8566 -1.3696 -0.5086
H 0.3577 -2.9834 -0.0364
C 0.0344 -0.8387 -1.3457
H 0.3854 1.0444 2.7627
H -1.9637 0.6885 0.8115
C -0.6350 1.1328 2.4054
H -0.3927 2.3529 -0.0503
H -1.3486 0.7581 -1.6734
H 3.4622 -0.6986 -1.9844
O -0.5993 -2.8696 -0.1221
H 2.1272 -0.1160 -3.0171
H -2.5912 1.7925 2.8194

## C=C[C@H]1CC[C@@H](C(C)=O)CN1, C9H15NO

Frequencies (harmonic, cm-1): 27, 70, 108, 124, 177, 196, 212, 299, 315, 351, 398, 439, 466, 540, 558, 576, 622, 702, 763, 813, 847, 891, 898, 937, 952, 958, 986, 1003, 1022, 1042, 1063, 1077, 1128, 1130, 1171, 1197, 1208, 1255, 1282, 1312, 1316, 1329, 1342, 1376, 1381, 1392, 1398, 1418, 1438, 1476, 1484, 1488, 1492, 1499, 1506, 1690, 1766, 2994, 3016, 3030, 3041, 3044, 3049, 3073, 3096, 3099, 3115, 3143, 3156, 3161, 3247, 3529
Zero-point energy: 144.0 kcal/mol
Entropy at 298.15 K (vibrations below 60 cm^-1 counted as 60): 434.7 J/(mol K)
Rotational constants (GHz): 1.956, 0.687, 0.653

26
C=C[C@H]1CC[C@@H](C(C)=O)CN1 C9H15NO
H -1.5699 -0.2869 0.8190
C -0.4427 -2.5276 -0.4931
H 1.9876 0.6836 0.0635
H 1.3750 3.3653 0.7241
H 1.2542 -0.1051 -1.9646
H 0.3016 -3.9715 0.8387
C -1.4508 -0.3901 -1.3358
H -2.3791 -0.9530 -1.4512
C 1.1304 2.8119 1.6300
H 1.9924 2.1898 1.8754
C -1.4551 0.3917 -0.0288
O -0.9381 1.8344 2.2706
H -1.4511 -2.9268 -0.4576
N 1.0234 -0.6742 -1.1610
H -1.3926 0.3069 -2.1769
H -2.2963 1.0830 0.0106
H -0.0333 1.8688 -0.6941
H 1.5298 -2.7366 0.1990
H 0.9938 -0.4970 0.9094
C 1.0334 0.1580 0.0360
C -0.1439 1.1472 0.1255
C 0.5156 -3.1096 0.2241
H -0.1990 -1.7398 -2.4289
H 0.9451 3.4946 2.4532
C -0.2530 -1.3461 -1.4098
C -0.0772 1.9292 1.4228

## C=C[C@H]1CC[C@@H](C(N)=O)[C@H](C(=O)Nc2[nH]nnc2C=O)SC1, C13H17N5O3S

Frequencies (harmonic, cm-1): 21, 31, 49, 53, 62, 80, 99, 107, 118, 151, 160, 179, 189, 216, 225, 261, 279, 290, 296, 320, 338, 362, 364, 386, 399, 414, 438, 504, 520, 537, 556, 580, 641, 653, 664, 711, 731, 737, 748, 753, 772, 780, 803, 837, 860, 865, 893, 938, 942, 952, 986, 1007, 1018, 1022, 1023, 1024, 1036, 1066, 1096, 1110, 1147, 1165, 1171, 1199, 1210, 1237, 1245, 1253, 1269, 1273, 1284, 1302, 1311, 1316, 1336, 1349, 1374, 1380, 1397, 1401, 1415, 1436, 1456, 1469, 1492, 1501, 1507, 1559, 1633, 1654, 1689, 1722, 1728, 1759, 3001, 3008, 3037, 3039, 3044, 3046, 3070, 3083, 3089, 3104, 3138, 3158, 3242, 3510, 3591, 3632, 3722
Zero-point energy: 193.6 kcal/mol
Entropy at 298.15 K (vibrations below 60 cm^-1 counted as 60): 631.8 J/(mol K)
Rotational constants (GHz): 0.403, 0.162, 0.125

39
C=C[C@H]1CC[C@@H](C(N)=O)[C@H](C(=O)Nc2[nH]nnc2C=O)SC1 C13H17N5O3S
H -1.7076 -1.0293 -4.7474
H -2.4077 -1.7935 -2.6422
H 0.8099 0.1053 -2.1410
N 3.5435 2.2245 4.3546
C 0.2726 -0.4040 -4.8723
C 3.8676 2.9179 1.9740
C -0.3223 -0.0189 0.3987
H 1.6792 1.5461 0.9189
H 0.3925 -0.6886 -0.0891
O -0.1780 -0.2047 2.7931
H 4.7437 3.5134 2.2644
C -2.4745 -0.8316 -0.7315
H 1.0699 0.3644 4.4257
H -1.9377 -3.6617 2.2326
C -1.2322 -0.0316 -2.8557
N 1.8203 0.9754 4.1452
C 0.2691 0.2813 1.7670
H -2.0753 0.6630 -2.9504
O -0.3639 -2.8130 0.5285
O 3.4882 2.8571 0.8152
H -2.9432 0.1435 -0.8702
H 0.3997 -0.8065 -5.8664
C -1.7251 -1.2200 -2.0128
H 1.1293 0.0860 -4.4320
S -0.4019 1.4768 -0.6206
C 3.1883 2.2105 3.0358
C -1.6363 -0.7782 0.5556
C -0.8950 -0.5189 -4.2401
C -0.0738 0.7381 -2.2391
N 1.3700 1.0884 1.7696
H -2.2337 -0.2956 1.3303
C -1.3066 -2.1993 0.9954
N 2.7257 1.4850 5.0258
H -3.2823 -1.5438 -0.5555
N -2.1930 -2.7646 1.8579
C 2.0740 1.4025 2.9027
H -2.7553 -2.1686 2.4362
H 0.1936 1.5830 -2.8743
H -0.8919 -1.8898 -1.7866